# Conformers, calculated (isolated molecules, atoms numbered as in the SMILES, hydrogens last, ±0.1 kcal/mol)

## O=CCN(C=O)CCl

conformer	shape	relative energy (kcal/mol)
1	O1-C2-C3-N4 -154°; C2-C3-N4-C5 -83°; C3-N4-C5-O6 -5°; C3-N4-C7-Cl8 -71°	0.00
2	O1-C2-C3-N4 0°; C2-C3-N4-C5 120°; C3-N4-C5-O6 174°; C3-N4-C7-Cl8 -70°	0.06
3	O1-C2-C3-N4 140°; C2-C3-N4-C5 112°; C3-N4-C5-O6 -7°; C3-N4-C7-Cl8 -74°	0.35
4	O1-C2-C3-N4 -156°; C2-C3-N4-C5 -89°; C3-N4-C5-O6 172°; C3-N4-C7-Cl8 -69°	1.27
5	O1-C2-C3-N4 -155°; C2-C3-N4-C5 -123°; C3-N4-C5-O6 -172°; C3-N4-C7-Cl8 71°	1.33

## C1CC[C@]23CCC[C@H]2OC[C@@H]3C1

conformer	shape	relative energy (kcal/mol)
1	differs in other angles	0.00
2	differs in other angles	1.70
3	differs in other angles	2.02